**Bond dissociation enthalpies of N#CC1CN(S)CCO1, computed (gas phase, 298.15 K, ±0.5 kcal/mol)**

bond,radicals formed,bond dissociation enthalpy (kcal/mol)
C-C,[C]#N + SN1C[CH]OCC1,114.2
C-H,N#CC1CN(S)C[CH]O1 + [H],98.8
C-H,N#CC1CN(S)[CH]CO1 + [H],95.0
C-H,N#CC1[CH]N(S)CCO1 + [H],94.4
C-H,N#C[C]1CN(S)CCO1 + [H],89.1
S-H,N#CC1CN([S])CCO1 + [H],71.9
N-S,N#CC1C[N]CCO1 + [SH],63.0